Calculated positions (Å), relaxed positions (Å), forces (eV/Å, ±0.009) and work on the way back, half of force times distance (eV), a distorted molecule. Atoms in the order of the SMILES, hydrogens last

O=C/C=C/C=N\c1ccco1:

atom  x (Å)   y (Å)   z (Å)   x0 (Å)  y0 (Å)  z0 (Å)  Fx (eV/Å)  Fy (eV/Å)  Fz (eV/Å)  work (eV)
O1    -0.340  2.925   -3.999  -0.358  2.974   -3.920  0.970      -0.020     0.913      0.027
C2    -0.120  2.391   -2.908  -0.241  2.426   -2.846  -1.359     7.049      0.295      0.215
C3    -0.357  1.102   -2.704  -0.303  0.972   -2.661  0.771      -8.779     -0.001     0.591
C4    -0.184  0.449   -1.529  -0.168  0.433   -1.436  -1.207     0.758      3.162      0.131
C5    -0.412  -1.013  -1.234  -0.228  -1.008  -1.244  3.258      0.022      -0.494     0.302
N6    -0.084  -1.678  -0.128  -0.126  -1.706  -0.168  -1.374     1.642      -0.956     0.025
C7    0.085   -1.214  1.223   0.072   -1.228  1.089   -1.540     11.940     -20.027    1.268
C8    0.244   -1.890  2.113   0.183   -1.955  2.240   1.968      -12.486    20.377     1.640
C9    0.427   -0.908  3.335   0.386   -1.024  3.298   0.221      -2.053     -1.121     0.135
C10   0.464   0.301   2.650   0.384   0.203   2.721   0.774      -8.587     12.310     0.827
O11   0.393   0.216   1.511   0.196   0.112   1.380   -2.588     -2.528     -15.701    1.415
H12   -0.071  3.043   -1.880  -0.077  3.010   -1.924  0.529      -1.061     -2.179     0.064
H13   -0.386  0.348   -3.555  -0.459  0.366   -3.545  -0.536     1.521      0.523      0.036
H14   -0.008  1.048   -0.589  -0.014  1.076   -0.582  -0.079     -0.448     -1.140     -0.010
H15   -0.301  -1.569  -2.227  -0.383  -1.585  -2.154  -0.898     0.007      1.629      0.096
H16   0.103   -3.049  2.276   0.122   -3.027  2.294   0.450      2.861      -0.696     0.029
H17   0.586   -1.324  4.360   0.516   -1.234  4.344   -0.282     1.176      -1.108     0.072
H18   0.526   1.138   3.007   0.499   1.198   3.112   0.920      8.987      4.215      0.478

Sum of the work: 7.342 eV. Energy above the relaxed shape: 6.506 eV